**Calculated bond strengths of C[Si](C)(C)C=CC=O (isolated molecules, 298.15 K, from a machine-learned potential, ±0.02 eV)**

| bond | radicals formed | bond dissociation enthalpy (eV) |
| --- | --- | --- |
| C-Si | methyl radical, [CH3] + C[Si](C)C=CC=O | 3.962 |
| C-Si | C[Si](C)C + [CH]=CC=O | 4.434 |
| C-C | [CH]=C[Si](C)(C)C + formyl radical, [CH]=O | 4.035 |
| C-H | [CH2][Si](C)(C)C=CC=O + hydrogen atom, [H] | 4.351 |
| C-H | C[Si](C)(C)[C]=CC=O + hydrogen atom, [H] | 4.438 |
| C-H | C[Si](C)(C)C=[C]C=O + hydrogen atom, [H] | 4.768 |
| C-H | C[Si](C)(C)C=C[C]=O + hydrogen atom, [H] | 3.891 |